Isomers of C3H8S2, calculated (isolated molecules, 298.15 K, ±0.011 eV)

isomer	relative enthalpy (eV)
C[C@@H](S)CS	0.101
CCSSC	0.000
CCSCS	0.259
CSCSC	0.303
SCCCS	0.184
CSCCS	0.257